Calculated bond dissociation enthalpy by substituent (isolated molecules, 298.15 K, ±2 kJ/mol)

substituent: molecule, product, bond dissociation enthalpy (kJ/mol)
phenyl: Brc1cccc(CCc2ccccc2)c1, [CH2]c1cccc(Br)c1 + [CH2]c1ccccc1, 279.2
formyl: O=CCCc1cccc(Br)c1, [CH2]C=O + [CH2]c1cccc(Br)c1, 297.1
methoxycarbonyl: COC(=O)CCc1cccc(Br)c1, [CH2]C(=O)OC + [CH2]c1cccc(Br)c1, 312.4
methoxy: COCCc1cccc(Br)c1, [CH2]OC + [CH2]c1cccc(Br)c1, 313.4
hydroxy: OCCc1cccc(Br)c1, [CH2]O + [CH2]c1cccc(Br)c1, 316.4
isopropyl: CC(C)CCc1cccc(Br)c1, [CH2]C(C)C + [CH2]c1cccc(Br)c1, 324.7
bromo: BrCCc1cccc(Br)c1, [CH2]Br + [CH2]c1cccc(Br)c1, 325.8
acetoxy: CC(=O)OCCc1cccc(Br)c1, [CH2]OC(C)=O + [CH2]c1cccc(Br)c1, 326.0
aminomethyl: NCCCc1cccc(Br)c1, [CH2]CN + [CH2]c1cccc(Br)c1, 328.9
hydroxymethyl: OCCCc1cccc(Br)c1, [CH2]CO + [CH2]c1cccc(Br)c1, 328.9
trifluoromethyl: FC(F)(F)CCc1cccc(Br)c1, [CH2]C(F)(F)F + [CH2]c1cccc(Br)c1, 338.2
methylsulfonyl: CS(=O)(=O)CCc1cccc(Br)c1, [CH2]S(C)(=O)=O + [CH2]c1cccc(Br)c1, 341.3

trifluoromethyl: CSc1cccc(S(=O)(=O)NCC(F)(F)F)c1, CSc1c[c]cc(S(=O)(=O)NCC(F)(F)F)c1 + [H], 473.0
methyl: CCNS(=O)(=O)c1cccc(SC)c1, CCNS(=O)(=O)c1c[c]cc(SC)c1 + [H], 473.0
amino: CSc1cccc(S(=O)(=O)NCN)c1, CSc1c[c]cc(S(=O)(=O)NCN)c1 + [H], 473.0
methoxycarbonyl: COC(=O)CNS(=O)(=O)c1cccc(SC)c1, COC(=O)CNS(=O)(=O)c1c[c]cc(SC)c1 + [H], 473.0
acetoxy: CSc1cccc(S(=O)(=O)NCOC(C)=O)c1, CSc1c[c]cc(S(=O)(=O)NCOC(C)=O)c1 + [H], 473.2
methylthio: CSCNS(=O)(=O)c1cccc(SC)c1, CSCNS(=O)(=O)c1c[c]cc(SC)c1 + [H], 473.3
carbamoyl: CSc1cccc(S(=O)(=O)NCC(N)=O)c1, CSc1c[c]cc(S(=O)(=O)NCC(N)=O)c1 + [H], 473.3
mercapto: CSc1cccc(S(=O)(=O)NCS)c1, CSc1c[c]cc(S(=O)(=O)NCS)c1 + [H], 473.5
carboxy: CSc1cccc(S(=O)(=O)NCC(=O)O)c1, CSc1c[c]cc(S(=O)(=O)NCC(=O)O)c1 + [H], 473.5
acetyl: CSc1cccc(S(=O)(=O)NCC(C)=O)c1, CSc1c[c]cc(S(=O)(=O)NCC(C)=O)c1 + [H], 473.6
bromo: CSc1cccc(S(=O)(=O)NCBr)c1, CSc1c[c]cc(S(=O)(=O)NCBr)c1 + [H], 473.6
hydroxymethyl: CSc1cccc(S(=O)(=O)NCCO)c1, CSc1c[c]cc(S(=O)(=O)NCCO)c1 + [H], 473.9

vinyl: C=CCNC(=O)OCBr, C=C[CH]NC(=O)OCBr + [H], 335.5
formyl: O=CCNC(=O)OCBr, O=C[CH]NC(=O)OCBr + [H], 341.4
ethynyl: C#CCNC(=O)OCBr, C#C[CH]NC(=O)OCBr + [H], 345.7
methoxycarbonyl: COC(=O)CNC(=O)OCBr, COC(=O)[CH]NC(=O)OCBr + [H], 361.9
aminomethyl: NCCNC(=O)OCBr, NC[CH]NC(=O)OCBr + [H], 385.7
methyl: CCNC(=O)OCBr, C[CH]NC(=O)OCBr + [H], 391.3
ethyl: CCCNC(=O)OCBr, CC[CH]NC(=O)OCBr + [H], 395.0
chloro: O=C(NCCl)OCBr, O=C(N[CH]Cl)OCBr + [H], 401.5
acetamido: CC(=O)NCNC(=O)OCBr, CC(=O)N[CH]NC(=O)OCBr + [H], 408.3
tert-butyl: CC(C)(C)CNC(=O)OCBr, CC(C)(C)[CH]NC(=O)OCBr + [H], 409.3
hydroxy: O=C(NCO)OCBr, O=C(N[CH]O)OCBr + [H], 414.5
fluoro: O=C(NCF)OCBr, O=C(N[CH]F)OCBr + [H], 424.4